Computed conformers of CC[C@](N)(C#N)COC (isolated molecules, atoms numbered as in the SMILES, hydrogens last, from a machine-learned potential, ±0.4 kJ/mol)

conformer: shape | ΔE (kJ/mol)
1: C1-C2-C3-N4 61°; C2-C3-N4-H15 173°; C2-C3-C7-O8 -178°; C3-C7-O8-C9 -179° | 0.0
2: C1-C2-C3-N4 180°; C2-C3-N4-H15 -65°; C2-C3-C7-O8 -175°; C3-C7-O8-C9 -178° | 1.8
3: C1-C2-C3-N4 62°; C2-C3-N4-H15 -175°; C2-C3-C7-O8 61°; C3-C7-O8-C9 175° | 5.7
4: C1-C2-C3-N4 -179°; C2-C3-N4-H15 -51°; C2-C3-C7-O8 -59°; C3-C7-O8-C9 -176° | 6.5
5: C1-C2-C3-N4 62°; C2-C3-N4-H15 -171°; C2-C3-C7-O8 -64°; C3-C7-O8-C9 -178° | 7.5